**Enthalpies of homolysis of COC(=O)n1nnc(F)c1OCC=O, calculated (isolated molecules, 298.15 K, from a machine-learned potential, ±0.6 kcal/mol)**

bond: radicals formed | enthalpy of homolysis (kcal/mol)
C-O: COC(=O)n1nnc(F)c1[O] + [CH2]C=O | 45.6
C-N: CO[C]=O + O=CCOC1=C(F)N=N[N]1 | 78.3
C-C: [CH2]Oc1c(F)nnn1C(=O)OC + [CH]=O (formyl radical) | 80.6
C-H: COC(=O)n1nnc(F)c1O[CH]C=O + [H] (hydrogen atom) | 88.4
C-H: COC(=O)n1nnc(F)c1OC[C]=O + [H] (hydrogen atom) | 89.8
C-O: [CH3] (methyl radical) + [O]C(=O)n1nnc(F)c1OCC=O | 90.6
C-H: [CH2]OC(=O)n1nnc(F)c1OCC=O + [H] (hydrogen atom) | 100.8
C-O: C[O] (methoxy radical) + O=[C]n1nnc(F)c1OCC=O | 101.1
C-O: COC(=O)n1[c]c(F)nn1 + [O]CC=O | 104.4
C-F: COC(=O)n1nn[c]c1OCC=O + [F] (fluorine atom) | 127.4